Heats of reaction, calculated (gas phase, 298.15 K, from a machine-learned potential, ±3 kJ/mol)

reaction	reaction enthalpy (kJ/mol)
O=Cc1cccc(C(=O)CC(F)(F)F)c1 + chlorine, ClCl → O=Cc1cccc(C(=O)C(Cl)C(F)(F)F)c1 + hydrogen chloride, Cl	-90
O=Cc1cccc(C(=O)CC(F)(F)F)c1 + water, O → O=C(CC(F)(F)F)c1cccc(C(O)O)c1	-16
O=Cc1cccc(C(=O)CC(F)(F)F)c1 + hydrogen peroxide, OO → O=C(O)c1cccc(C(=O)CC(F)(F)F)c1 + water, O	-366
O=Cc1cccc(C(=O)CC(F)(F)F)c1 + hydrogen cyanide, C#N → N#CC(O)(CC(F)(F)F)c1cccc(C=O)c1	-30
C#CCC(=O)C1CC1 + chlorine, ClCl → C#CCC(=O)C1(Cl)CC1 + hydrogen chloride, Cl	-109
C#CCC(=O)C1CC1 + hydrogen, [H][H] → C#CCC(=O)CCC	-142
C#CCC(=O)C1CC1 + methanol, CO → C#CCC(O)(OC)C1CC1	-36
C#CCC(=O)C1CC1 + hydrogen, [H][H] → C#CCC(=O)C(C)C	-143
C#Cc1cc(C(C)C)n[nH]1 + hydrogen, [H][H] → C=Cc1cc(C(C)C)n[nH]1	-175
C#Cc1cc(C(C)C)n[nH]1 + nitric acid, O[N+](=O)[O-] → C#Cc1[nH]nc(C(C)C)c1[N+](=O)[O-] + water, O	-109
C#Cc1cc(C(C)C)n[nH]1 + chlorine, ClCl → C#Cc1[nH]nc(C(C)C)c1Cl + hydrogen chloride, Cl	-109
C#Cc1cc(C(C)C)n[nH]1 + chlorine, ClCl → C#Cc1cc(C(C)CCl)n[nH]1 + hydrogen chloride, Cl	-120
CC(=O)Oc1ncc(C(F)(F)F)cn1 + chlorine, ClCl → CC(=O)Oc1ncc(C(F)(F)F)c(Cl)n1 + hydrogen chloride, Cl	-116
CC(=O)Oc1ncc(C(F)(F)F)cn1 + chlorine, ClCl → O=C(CCl)Oc1ncc(C(F)(F)F)cn1 + hydrogen chloride, Cl	-92
CC(=O)Oc1ncc(C(F)(F)F)cn1 + nitric acid, O[N+](=O)[O-] → CC(=O)Oc1ncc(C(F)(F)F)c([N+](=O)[O-])n1 + water, O	-82
CC(=O)Oc1ncc(C(F)(F)F)cn1 + water, O → acetic acid, CC(=O)O + Oc1ncc(C(F)(F)F)cn1	-35